# Enthalpies of homolysis of CCC(N)(C#N)CCN, computed (gas phase, 298.15 K, ±0.02 eV)

bond: radicals formed; enthalpy of homolysis (eV)
C-C: ethyl radical ([CH2]C) + N#C[C](N)CCN; 3.105
C-C: CC[C](N)C#N + [CH2]CN; 3.267
C-N: CC[C](C#N)CCN + amino radical ([NH2]); 3.360
C-C: [CH2]C(N)(C#N)CC + [CH2]N; 3.677
C-N: [CH2]CC(N)(C#N)CC + amino radical ([NH2]); 3.720
C-C: methyl radical ([CH3]) + [CH2]C(N)(C#N)CCN; 3.939
C-H: CCC(N)(C#N)C[CH]N + hydrogen atom ([H]); 3.975
C-H: C[CH]C(N)(C#N)CCN + hydrogen atom ([H]); 4.331
N-H: CCC(N)(C#N)CC[NH] + hydrogen atom ([H]); 4.333
C-H: CCC(N)(C#N)[CH]CN + hydrogen atom ([H]); 4.411
C-H: [CH2]CC(N)(C#N)CCN + hydrogen atom ([H]); 4.427
N-H: CCC([NH])(C#N)CCN + hydrogen atom ([H]); 4.463
C-C: CC[C](N)CCN + [C]#N; 4.855